Calculated electron affinities of radicals (isolated molecules, 298.15 K, machine-learned potential, ±0.02 eV):

radical: anion; electron affinity (eV)
CS(=O)(=O)N1CC[N]CC1: CS(=O)(=O)N1CC[N-]CC1; 1.401
[CH2]S(=O)(=O)N1CCNCC1: [CH2-]S(=O)(=O)N1CCNCC1; 2.258
[CH2]S(=O)(=O)N1CCN(c2ccccc2)CC1: [CH2-]S(=O)(=O)N1CCN(c2ccccc2)CC1; 2.385
CSN1CCN(C([NH])=O)CC1: CSN1CCN(C([NH-])=O)CC1; 2.822